**Calculated reaction energies (gas phase, 298.15 K, from a machine-learned potential, ±3 kJ/mol)**

{"reaction": "COC(=O)c1cccc(C=CCC#N)c1 + C=CC=C -> COC(=O)c1cccc(C2CC=CCC2CC#N)c1", "type": "Diels-Alder reaction with 1,3-butadiene", "heat_of_reaction_kj_per_mol": -167.4}
{"reaction": "COC(=O)c1cccc(C=CCC#N)c1 + ClCl -> COC(=O)c1cc(C=CCC#N)ccc1Cl + Cl", "type": "chlorination of the aromatic ring", "heat_of_reaction_kj_per_mol": -100.0}
{"reaction": "CCC1CCCC(C(C)=O)N1 + C#N -> CCC1CCCC(C(C)(O)C#N)N1", "type": "addition of hydrogen cyanide to the carbonyl group", "heat_of_reaction_kj_per_mol": -61.5}
{"reaction": "CCC1CCCC(C(C)=O)N1 + C -> CC + CCC1CCCC(C=O)N1", "type": "exchange of groups with methane", "heat_of_reaction_kj_per_mol": 40.7}
{"reaction": "O=Cc1cocc1Cc1ccccc1 + NO -> ON=Cc1cocc1Cc1ccccc1 + O", "type": "oxime formation", "heat_of_reaction_kj_per_mol": -53.1}
{"reaction": "O=Cc1cocc1Cc1ccccc1 + CN -> CN=Cc1cocc1Cc1ccccc1 + O", "type": "imine formation with methylamine", "heat_of_reaction_kj_per_mol": -21.7}
{"reaction": "NC(=O)c1cc(N)ccn1 + ClCl -> NC(=O)c1cc(N)cc(Cl)n1 + Cl", "type": "chlorination of the aromatic ring", "heat_of_reaction_kj_per_mol": -128.8}
{"reaction": "CN(C)CNC(=O)NCC#N + O -> CN(C)CNC(=O)O + N#CCN", "type": "hydrolysis of the C(=O)-N bond", "heat_of_reaction_kj_per_mol": 17.0}
{"reaction": "CN(C)CNC(=O)NCC#N + O -> CN(C)CNC(=O)NCC(N)=O", "type": "addition of water to the C≡N bond", "heat_of_reaction_kj_per_mol": -94.8}
{"reaction": "O=C(O)c1cc2ccc(CO)cc2o1 -> OCc1ccc2ccoc2c1 + O=C=O", "type": "loss of carbon dioxide", "heat_of_reaction_kj_per_mol": -24.8}
{"reaction": "O=C(O)c1cc2ccc(CO)cc2o1 + O[N+](=O)[O-] -> O=C(O)c1cc2ccc(CO)c([N+](=O)[O-])c2o1 + O", "type": "nitration of the aromatic ring with nitric acid", "heat_of_reaction_kj_per_mol": -101.9}
{"reaction": "CC(C)N1CCC(CN)CC1=O + ClCl -> CC(C)(Cl)N1CCC(CN)CC1=O + Cl", "type": "chlorination of a saturated carbon", "heat_of_reaction_kj_per_mol": -113.2}
{"reaction": "CC(C)N1CCC(CN)CC1=O + ClCl -> CC(C)N1CCC(C(N)Cl)CC1=O + Cl", "type": "chlorination of a saturated carbon", "heat_of_reaction_kj_per_mol": -148.2}
{"reaction": "Sc1c[nH]c2cc(Br)ccc12 + ClCl -> Sc1c[nH]c2cc(Br)c(Cl)cc12 + Cl", "type": "chlorination of the aromatic ring", "heat_of_reaction_kj_per_mol": -111.5}
{"reaction": "Sc1c[nH]c2cc(Br)ccc12 + O[N+](=O)[O-] -> O=[N+]([O-])c1c(Br)ccc2c(S)c[nH]c12 + O", "type": "nitration of the aromatic ring with nitric acid", "heat_of_reaction_kj_per_mol": -106.9}
{"reaction": "C[Si](C)(C)CBCN + ClCl -> C[Si](C)(C)C(Cl)BCN + Cl", "type": "chlorination of a saturated carbon", "heat_of_reaction_kj_per_mol": -108.7}
{"reaction": "C[Si](C)(C)CBCN + ClCl -> C[Si](C)(CCl)CBCN + Cl", "type": "chlorination of a saturated carbon", "heat_of_reaction_kj_per_mol": -107.7}
{"reaction": "Nc1ccc(-c2cccnc2N)cc1 + ClCl -> Nc1ccc(-c2cc(Cl)cnc2N)cc1 + Cl", "type": "chlorination of the aromatic ring", "heat_of_reaction_kj_per_mol": -119.4}
{"reaction": "Nc1ccc(-c2cccnc2N)cc1 + O[N+](=O)[O-] -> Nc1ccc(-c2c([N+](=O)[O-])ccnc2N)cc1 + O", "type": "nitration of the aromatic ring with nitric acid", "heat_of_reaction_kj_per_mol": -109.7}
{"reaction": "O=S(=O)(CO)NCO -> O=CNS(=O)(=O)CO + [H][H]", "type": "loss of hydrogen from the alcohol", "heat_of_reaction_kj_per_mol": 53.1}
{"reaction": "O=S(=O)(CO)NCO + ClCl -> O=S(=O)(CO)NC(O)Cl + Cl", "type": "chlorination of a saturated carbon", "heat_of_reaction_kj_per_mol": -117.7}
{"reaction": "COC(=O)CC(F)(F)F + ClCl -> O=C(CC(F)(F)F)OCCl + Cl", "type": "chlorination of a saturated carbon", "heat_of_reaction_kj_per_mol": -113.6}
{"reaction": "COC(=O)CC(F)(F)F + C -> CCC(=O)OC + FC(F)F", "type": "exchange of groups with methane", "heat_of_reaction_kj_per_mol": 20.4}